Vibrations of Cc1ccc(C/C=C/c2cccs2)cc1, C14H14S (calculated, gas phase, harmonic):

Vibrational wavenumbers, cm⁻¹: 21, 26, 35, 38, 92, 112, 144, 154, 285, 293, 306, 376, 379, 413, 428, 474, 497, 570, 580, 651, 653, 702, 703, 721, 759, 781, 783, 826, 845, 853, 857, 876, 912, 953, 962, 983, 987, 1006, 1012, 1042, 1062, 1065, 1099, 1128, 1200, 1202, 1224, 1231, 1240, 1246, 1299, 1326, 1335, 1348, 1370, 1394, 1418, 1443, 1477, 1483, 1497, 1502, 1557, 1564, 1624, 1666, 1702, 3020, 3038, 3054, 3105, 3127, 3134, 3159, 3164, 3165, 3180, 3183, 3208, 3225, 3254
Zero-point energy: 620.9 kJ/mol
Entropy at 298.15 K (vibrations below 60 cm^-1 counted as 60): 503.7 J/(mol K)
Rotational constants (GHz): 1.246, 0.225, 0.205